Calculated reaction enthalpies from bond strengths (gas phase, 298.15 K, bond dissociation enthalpies in kcal/mol, machine-learned potential, ±0.6 kcal/mol)

O=CCC=C=C[N+](=O)[O-] + methane (C) → CC(=O)CC=C=C[N+](=O)[O-] + hydrogen ([H][H]): ΔH 4.9 kcal/mol
  broken: C-H in O=CCC=C=C[N+](=O)[O-] 89.8, C-H in methane (C) 104.7
  formed: C-C in CC(=O)CC=C=C[N+](=O)[O-] 85.5, H-H in hydrogen ([H][H]) 104.1

O=[N+]([O-])CC=C=CCc1ccccc1 + hydrogen sulfide (S) → O=[N+]([O-])CC=C=CS + toluene (Cc1ccccc1): ΔH 5.8 kcal/mol
  broken: C-C in O=[N+]([O-])CC=C=CCc1ccccc1 68.7, S-H in hydrogen sulfide (S) 90.9
  formed: C-S in O=[N+]([O-])CC=C=CS 64.3, C-H in toluene (Cc1ccccc1) 89.5